Computed electron affinities of radicals (gas phase, 298.15 K, machine-learned potential, ±2 kJ/mol)

radical: anion | electron affinity (kJ/mol)
CN(C)[C]1CCOC1=O: CN(C)[C-]1CCOC1=O | 113.5
CCC1COC(=O)[C]1N: CCC1COC(=O)[C-]1N | 116.1
CN(C)[C]1C(=O)OCC1N(C)C: CN(C)[C-]1C(=O)OCC1N(C)C | 125.3
CCC1COC(=O)[C]1O: CCC1COC(=O)[C-]1O | 131.2
CCC1COC(=O)C1[NH]: CCC1COC(=O)C1[NH-] | 151.6
CC[C]1C(=O)OCC1N(C)C: CC[C-]1C(=O)OCC1N(C)C | 181.9
CC[C]1C(=O)OCC1CCO: CC[C-]1C(=O)OCC1CCO | 189.4
CCC1C(=O)OCC1CC[O]: CCC1C(=O)OCC1CC[O-] | 235.8
CCC1COC(=O)C1[O]: CCC1COC(=O)C1[O-] | 260.4